Geometry, calculated (isolated molecules, Å, at the energy minimum):

35
C16H18O
H -0.0429 2.1010 -2.1047
H -1.3066 -1.5002 -0.3337
H 2.5353 0.4701 -2.2059
O 0.9540 -0.5400 -0.4150
H 0.2876 0.5641 1.9957
H 3.1005 -3.5012 2.1454
C -3.1967 -0.6226 0.1975
H -1.1609 0.0155 -2.8444
H -4.9346 0.5226 0.7260
H 2.4530 -2.3590 4.2527
H -3.7119 -1.5721 0.2384
H 2.3951 2.1143 -1.5806
C -3.2133 1.7711 0.4247
C -1.8612 1.8057 0.1052
C 0.4951 1.1531 -2.0101
H -3.7394 2.6899 0.6428
C 2.4903 -2.6095 2.1154
C 2.0779 -2.1078 0.8921
H -1.3381 2.7542 0.0798
C 1.9727 1.3991 -2.2874
C 1.2960 -0.9530 0.8385
C -0.0935 0.1605 -3.0044
H 1.0489 -0.3247 4.1485
H 2.3546 -2.5874 -0.0360
C -3.8849 0.5538 0.4716
C 2.1292 -1.9688 3.2991
C 0.2920 0.7093 -0.5576
C -1.8443 -0.5856 -0.1267
H 0.7859 1.4447 0.0877
C 1.3452 -0.8266 3.2381
H 0.0511 0.5224 -4.0219
H 2.1120 1.7944 -3.2931
C 0.9190 -0.3107 2.0148
C -1.1678 0.6297 -0.1767
H 0.4006 -0.8064 -2.9156
SMILES: CC(C)[C@H](Oc1ccccc1)c1ccccc1

27
C14H9ClO3
H 0.0200 -2.1167 2.2815
C -2.8047 1.5755 -2.4617
C -3.1545 0.6685 -1.4990
O 1.1897 1.9294 -1.7916
C -0.9679 1.0814 -1.3994
C -1.9585 0.3488 -0.8111
C 1.9053 -1.1920 1.8365
C 0.4588 1.1927 -1.1534
C 3.2667 -1.1318 2.1554
C 1.3775 -0.3614 0.8029
H -3.6562 3.4592 -4.9055
C 3.7813 -1.9455 3.1547
H 4.8331 -1.8965 3.3968
H 3.9053 -0.4484 1.6148
H 3.3519 -3.4574 4.6169
C 1.5931 -2.8849 3.5287
C -2.8854 3.0842 -4.2439
C 2.9476 -2.8230 3.8411
C 0.9514 0.3472 -0.0821
O -3.5584 2.1733 -3.3637
Cl -4.7247 0.0647 -1.2165
H -1.8408 -0.3318 0.0133
C 1.0704 -2.0737 2.5315
H 0.9446 -3.5662 4.0605
H -2.4388 3.8978 -3.6777
O -1.4919 1.8407 -2.4196
H -2.1151 2.5659 -4.8094
SMILES: COc1oc(C(=O)C#Cc2ccccc2)cc1Cl

20
C7H10ClNO
H 0.9279 -0.9720 2.6064
O -0.1651 -1.8196 -0.3097
Cl 3.2587 -0.8187 2.4137
H -1.0528 2.1932 -0.0902
H -1.8494 0.7620 -2.7197
H -0.9611 -1.9353 -0.8363
H -2.5034 0.4342 -1.0481
H 0.4583 0.2273 -1.9472
C 1.3321 -0.2362 0.6086
H 1.4352 0.8070 0.9062
H 2.0455 -0.4341 -0.1912
C -1.0812 -0.1271 1.0706
N -1.8776 0.1267 1.8698
C -0.7901 1.8286 -1.0727
H -0.3633 2.5620 -1.7378
C -1.6709 0.7588 -1.6562
C -0.2825 0.4230 -1.1839
H 1.5875 -2.1889 1.4990
C -0.0672 -0.4469 0.0325
C 1.6196 -1.1441 1.7863
SMILES: N#C[C@](O)(CCCl)C1CC1

25
C11H10N2O2
H 3.5315 -0.2332 1.1277
N -0.8870 -1.1080 0.3884
O -2.9091 -2.1152 0.7804
H -1.5276 -2.9745 2.0702
C 1.1980 -0.0265 -0.0243
C 1.2693 2.2000 -0.9664
H 1.8729 3.0219 -1.3211
H 5.0306 0.2700 0.4567
C -2.1640 -3.2446 1.2309
H 1.6691 -0.9345 0.3258
H -4.0315 -0.0260 -0.0955
H -2.9067 -3.9750 1.5317
C 1.9272 1.0569 -0.4639
N 4.0350 0.1769 0.3645
C -0.2111 -0.0020 -0.0574
C -2.2883 1.1378 -0.5576
H -1.5423 -3.6365 0.4292
O 4.0553 1.8421 -1.1627
C -0.8666 1.1492 -0.5446
C 3.4238 1.0782 -0.4574
H -0.6119 3.1210 -1.3762
H -2.8249 2.0020 -0.9260
C -2.1864 -1.0660 0.3564
C -0.1007 2.2450 -0.9991
C -2.9545 0.0412 -0.1095
SMILES: COc1ccc2ccc(C(N)=O)cc2n1

39
C13H19N7
H 2.9702 -2.4535 -0.9316
H 1.5920 1.0355 -0.8941
H 0.3683 3.1786 0.2531
C -0.8718 0.9058 2.3922
H -1.9533 -1.5093 -5.0075
C 0.0975 3.1619 2.4441
H 0.6010 1.5626 3.8395
C -0.3279 0.1874 -1.2733
H 2.8877 -0.5292 -2.3727
N -2.8040 -1.5295 -3.1550
H -0.9900 2.2339 4.1240
H -1.9509 1.0477 2.2897
H -1.9602 0.3703 -0.0026
N 0.0971 -2.8146 -0.7103
H 1.1130 1.0087 -2.5780
C -0.2188 1.2118 1.0423
C -1.1673 -0.4664 -2.2793
N -2.3719 -1.0486 -2.0217
H 1.4382 -1.4782 -2.6283
C -0.2795 2.7459 1.0149
H -0.7104 -0.1183 2.7237
H -0.4085 4.0775 2.7446
C 1.1107 0.4218 -1.6564
C -0.2848 1.9578 3.3423
C -0.8965 0.5565 -0.1156
C 0.6802 -2.2261 1.3403
H 2.7995 -1.0266 0.0697
N -0.5281 -2.7807 1.4487
H -1.3041 3.0471 0.7841
N -0.8111 -3.1106 0.2028
C 2.2799 -1.6527 -0.6589
N -1.8754 -1.2376 -4.0429
C 1.9490 -0.8379 -1.9096
H 1.1944 -1.8453 2.2052
H 1.1682 3.3547 2.5077
H -1.7027 -3.4962 -0.0521
H 0.8326 0.9098 1.0869
N -0.8328 -0.5800 -3.5614
C 1.0705 -2.2340 -0.0045
SMILES: C(=C(/CCCc1cn[nH]n1)c1nn[nH]n1)/C1CCCC1

24
C8H12O4
H -1.4813 3.4635 -0.2693
H 0.6158 -2.4122 1.0071
H -1.7379 3.2783 -2.0130
O 1.0475 -1.1602 3.2638
C -0.4664 -0.6264 0.7259
C 1.6690 -0.8609 2.0332
H 0.5407 -0.7235 -2.4532
H 1.9829 -0.1936 -0.5778
H 2.6414 -1.3509 2.0449
O -1.1287 -0.2090 1.6454
C -0.8201 1.0355 -1.0529
C -2.0937 2.9856 -1.0292
H 1.8389 0.2165 1.9258
H -3.1374 3.2450 -0.9004
C 0.3030 -1.1862 -1.4989
H 2.2297 -1.9338 -0.7594
H -1.8169 -0.8380 -0.9373
O 0.1560 1.6700 -1.3669
O -2.0343 1.5606 -0.8813
H 0.1652 -0.7757 3.2246
C 1.4931 -1.1673 -0.5299
C -0.8168 -0.4466 -0.7643
H -0.0093 -2.2147 -1.6819
C 0.8594 -1.3560 0.8451
SMILES: COC(=O)[C@H]1CC[C@@H](CO)C1=O